# Tautomers (calculated, isolated molecules, 298.15 K, ±0.5 kcal/mol)

| tautomer A | tautomer B | ΔH (A to B) (kcal/mol) | ΔG (A to B) (kcal/mol) |
| --- | --- | --- | --- |
| C=C(O)C=C(O)N(C)COC | COCN(C)C(=O)CC(C)=O | -27.0 | -28.1 |
| COCN(C)C(O)=CC(C)=O | COCN(C)C(=O)CC(C)=O | -1.9 | -2.5 |
| COCN(C)C(=O)C=C(C)O | COCN(C)C(=O)CC(C)=O | 2.0 | 1.2 |
| C=C(O)CC(=O)N(C)COC | COCN(C)C(=O)CC(C)=O | -10.3 | -11.2 |
| COCN(C)C(O)=CC(F)(F)F | COCN(C)C(=O)CC(F)(F)F | -17.7 | -18.2 |
| COCN(C)C(=O)CC(=N)O | COCN(C)C(=O)CC(N)=O | -12.2 | -12.5 |
| COCN(C)C(O)=CC(=N)O | COCN(C)C(=O)CC(N)=O | -23.5 | -23.7 |
| COCN(C)C(=O)C=C(N)O | COCN(C)C(=O)CC(N)=O | -6.8 | -7.4 |
| COCN(C)C(O)=CC(N)=O | COCN(C)C(=O)CC(N)=O | -8.2 | -8.1 |
| COCN(C)C(O)=CC=O | COCN(C)C(=O)CC=O | -1.3 | -2.0 |
| COCN(C)C(=O)C=CO | COCN(C)C(=O)CC=O | 3.8 | 3.0 |
| COCN(C)C(O)=CCN | COCN(C)C(=O)CCN | -21.2 | -21.8 |
| COCN(C)C(O)=CCO | COCN(C)C(=O)CCO | -22.2 | -22.7 |
| COCN(C)C(O)=CCl | COCN(C)C(=O)CCl | -18.9 | -19.3 |
| COCN(C)C(O)=CN | COCN(C)C(=O)CN | -21.9 | -23.0 |
| COCN(C)C(O)C=N | COCN(C)C(=O)CN | -19.6 | -21.1 |